Calculated conformers (gas phase, atoms numbered as in the SMILES, hydrogens last, from a machine-learned potential, ±0.1 kcal/mol):

**C#C[C@@H]1CC[C@@H](S)[C@@H](O)C1**

conformer: shape, energy above the lowest (kcal/mol)
- 1: C5-C6-S7-H18 -173°; C6-C8-O9-H20 -50°; C2 on C3 equatorial; S7 on C6 equatorial; O9 on C8 axial, 0.00
- 2: C5-C6-S7-H18 38°; C6-C8-O9-H20 -63°; C2 on C3 equatorial; S7 on C6 equatorial; O9 on C8 axial, 0.45
- 3: C5-C6-S7-H18 71°; C6-C8-O9-H20 -171°; C2 on C3 equatorial; S7 on C6 equatorial; O9 on C8 axial, 1.69
- 4: C5-C6-S7-H18 80°; C6-C8-O9-H20 71°; C2 on C3 equatorial; S7 on C6 equatorial; O9 on C8 axial, 3.05
- 5: C5-C6-S7-H18 -171°; C6-C8-O9-H20 -53°, 5.86

**C#C[C@@H]1CC[C@H](S)[C@H](O)C1**

- 1: C5-C6-S7-H18 -56°; C6-C8-O9-H20 -49°; C2 on C3 equatorial; S7 on C6 axial; O9 on C8 equatorial, 0.00
- 2: C5-C6-S7-H18 142°; C6-C8-O9-H20 -61°; C2 on C3 equatorial; S7 on C6 axial; O9 on C8 equatorial, 0.49
- 3: C5-C6-S7-H18 -174°; C6-C8-O9-H20 -175°; C2 on C3 equatorial; S7 on C6 axial; O9 on C8 equatorial, 1.40
- 4: C5-C6-S7-H18 -46°; C6-C8-O9-H20 -178°; C2 on C3 equatorial; S7 on C6 axial; O9 on C8 equatorial, 3.74

**CO[C@@]1(P(C)C)CCOC1**

- 1: C1-O2-C3-P4 173°; O2-C3-P4-C5 48°, 0.00
- 2: C1-O2-C3-P4 61°; O2-C3-P4-C5 71°, 1.18
- 3: C1-O2-C3-P4 108°; O2-C3-P4-C5 51°, 1.25
- 4: C1-O2-C3-P4 79°; O2-C3-P4-C5 72°, 1.34
- 5: C1-O2-C3-P4 66°; O2-C3-P4-C5 34°, 3.11

**CS(=O)(=O)c1cncc(CCC[C@@H]2Cc3cnncc32)c1CN**

- 1: C1-S2-C5-C6 101°; C8-C9-C10-C11 98°; C9-C10-C11-C12 180°; C10-C11-C12-C13 -174°; C11-C12-C13-C14 169°; hydrogen bond N23-H···O3 2.18 Å, 0.00
- 2: C1-S2-C5-C6 -102°; C8-C9-C10-C11 -88°; C9-C10-C11-C12 -177°; C10-C11-C12-C13 176°; C11-C12-C13-C14 -71°, 1.12
- 3: C1-S2-C5-C6 -101°; C8-C9-C10-C11 -93°; C9-C10-C11-C12 -178°; C10-C11-C12-C13 -179°; C11-C12-C13-C14 171°; hydrogen bond N23-H···O4 2.25 Å, 1.39
- 4: C1-S2-C5-C6 -103°; C8-C9-C10-C11 93°; C9-C10-C11-C12 180°; C10-C11-C12-C13 179°; C11-C12-C13-C14 -72°; hydrogen bond N23-H···O4 2.25 Å, 1.92
- 5: C1-S2-C5-C6 100°; C8-C9-C10-C11 108°; C9-C10-C11-C12 -55°; C10-C11-C12-C13 -64°; C11-C12-C13-C14 -69°; hydrogen bond N23-H···O4 2.18 Å, 2.10